Calculated positions (pm), a relaxed molecule. Atoms in the order of the SMILES, hydrogens last

22
C6H10O5S
C 4.8 7.1 455.6
C -45.1 27.8 334.0
C 27.7 106.1 229.9
O 63.8 23.3 116.7
C -35.7 -1.6 33.2
O -149.1 35.8 42.1
O 13.4 -81.0 -64.7
C -73.9 -103.3 -173.0
S -33.9 8.7 -307.1
C 131.2 -36.7 -349.3
O -121.3 -26.1 -415.1
O -31.1 141.5 -253.9
H -50.3 -47.8 530.5
H 102.0 45.7 483.5
H -142.5 -10.7 306.5
H -32.1 189.3 193.3
H 122.7 142.2 267.9
H -60.3 -205.3 -207.8
H -177.8 -83.4 -147.3
H 193.8 -25.7 -261.2
H 161.9 32.8 -427.0
H 131.9 -138.7 -386.8

Bonds of each atom but hydrogen, with their lengths:
C1: C2 133.1, H13 108.0, H14 108.2
C2: C1 133.1, C3 149.2, H15 108.3
C3: C2 149.2, O4 144.8, H16 108.8, H17 108.5
O4: C3 144.8, C5 132.3
C5: O4 132.3, O6 119.7, O7 135.3
O6: C5 119.7
O7: C5 135.3, C8 140.9
C8: O7 140.9, S9 179.2, H18 108.6, H19 108.9
S9: C8 179.2, C10 176.4, O11 143.2, O12 143.1
C10: S9 176.4, H20 108.6, H21 108.7, H22 108.7
O11: S9 143.2
O12: S9 143.1

Double bonds: C1=C2, C5=O6, S9=O11, S9=O12

SMILES: C=CCOC(=O)OCS(C)(=O)=O